Calculated reaction thermochemistry (isolated molecules, 298.15 K, ±0.6 to 1.3 kcal/mol)

reaction: type; heat of reaction (kcal/mol); ΔG (kcal/mol)
NN(CSc1cc(Cl)ncn1)C(=CF)c1cncnn1 + ClCl ⇌ NN(CSc1cc(Cl)ncn1)C(=CF)c1nncnc1Cl + Cl: chlorination of the aromatic ring; -26.2; -26.3
NN(CSc1cc(Cl)ncn1)C(=CF)c1cncnn1 + O[N+](=O)[O-] ⇌ NN(CSc1cc(Cl)nc([N+](=O)[O-])n1)C(=CF)c1cncnn1 + O: nitration of the aromatic ring with nitric acid; -20.3; -19.3
NN(CSc1cc(Cl)ncn1)C(=CF)c1cncnn1 + OO ⇌ NN(CS(=O)c1cc(Cl)ncn1)C(=CF)c1cncnn1 + O: oxidation of the sulfur atom with hydrogen peroxide; -42.7; -41.8
NN(CSc1cc(Cl)ncn1)C(=CF)c1cncnn1 + Cl ⇌ NN(CSc1cc(Cl)ncn1)C(c1cncnn1)C(F)Cl: addition of hydrogen chloride to the C=C bond; -13.0; -2.8
NN(Cc1nccnn1)C(=O)NC1CCOc2nncnc21 + C ⇌ CN(N)C(=O)NC1CCOc2nncnc21 + Cc1nccnn1: exchange of groups with methane; 4.9; 0.2
NN(Cc1nccnn1)C(=O)NC1CCOc2nncnc21 + O[N+](=O)[O-] ⇌ NN(Cc1nncc([N+](=O)[O-])n1)C(=O)NC1CCOc2nncnc21 + O: nitration of the aromatic ring with nitric acid; -23.8; -22.1
NN(Cc1nccnn1)C(=O)NC1CCOc2nncnc21 + O[N+](=O)[O-] ⇌ NN(Cc1ncc([N+](=O)[O-])nn1)C(=O)NC1CCOc2nncnc21 + O: nitration of the aromatic ring with nitric acid; -20.5; -19.0
NN(Cc1nccnn1)C(=O)NC1CCOc2nncnc21 + ClCl ⇌ NN(Cc1nncc(Cl)n1)C(=O)NC1CCOc2nncnc21 + Cl: chlorination of the aromatic ring; -29.9; -29.2
NN(c1ccc2nncc(B(O)O)c2c1)C(F)F + ClCl ⇌ NN(c1cc(Cl)c2nncc(B(O)O)c2c1)C(F)F + Cl: chlorination of the aromatic ring; -23.7; -23.1
NN(c1ccc2nncc(B(O)O)c2c1)C(F)F + ClCl ⇌ NN(c1ccc2nnc(Cl)c(B(O)O)c2c1)C(F)F + Cl: chlorination of the aromatic ring; -25.8; -25.4
NN(c1ccc2nncc(B(O)O)c2c1)C(F)F + O[N+](=O)[O-] ⇌ NN(c1cc2c(B(O)O)cnnc2cc1[N+](=O)[O-])C(F)F + O: nitration of the aromatic ring with nitric acid; -22.1; -20.4
NN(c1ccc2nncc(B(O)O)c2c1)C(F)F + ClCl ⇌ NN(c1ccc2nncc(B(O)O)c2c1)C(F)(F)Cl + Cl: chlorination of a saturated carbon; -24.0; -22.7
NNC(=NO)C1CC(C#CC(=O)O)(Sc2cncnc2)CCO1 + ClCl ⇌ NNC(=NO)C1CC(C#CC(=O)O)(Sc2cncnc2)CC(Cl)O1 + Cl: chlorination of a saturated carbon; -28.3; -27.6
NNC(=NO)C1CC(C#CC(=O)O)(Sc2cncnc2)CCO1 + [H][H] ⇌ NNC(NO)C1CC(C#CC(=O)O)(Sc2cncnc2)CCO1: hydrogenation of the C=N bond; -11.5; -2.6
NNC(=NO)C1CC(C#CC(=O)O)(Sc2cncnc2)CCO1 + C ⇌ C#CC(=O)O + CC1(Sc2cncnc2)CCOC(C(=NO)NN)C1: exchange of groups with methane; 8.6; 6.2
NNC(=NO)C1CC(C#CC(=O)O)(Sc2cncnc2)CCO1 + O[N+](=O)[O-] ⇌ NNC(=NO)C1CC(C#CC(=O)O)(Sc2cncnc2[N+](=O)[O-])CCO1 + O: nitration of the aromatic ring with nitric acid; -23.9; -22.2
NNC(Cc1nncs1)C1CCCNC1 + C ⇌ CC1CCCNC1 + NNCCc1nncs1: exchange of groups with methane; 3.0; 0.7
NNC(Cc1nncs1)C1CCCNC1 + C ⇌ CC(NN)C1CCCNC1 + Cc1nncs1: exchange of groups with methane; 3.9; 1.0
NNC(Cc1nncs1)C1CCCNC1 + ClCl ⇌ NNC(Cc1nncs1)C1CCC(Cl)NC1 + Cl: chlorination of a saturated carbon; -32.9; -31.4
NNC(Cc1nncs1)C1CCCNC1 + ClCl ⇌ NNC(Cc1nnc(Cl)s1)C1CCCNC1 + Cl: chlorination of the aromatic ring; -23.3; -22.7
NNC(O)n1ccnc1 + O[N+](=O)[O-] ⇌ NNC(O)n1ccnc1[N+](=O)[O-] + O: nitration of the aromatic ring with nitric acid; -27.0; -24.7
NNC(O)n1ccnc1 + ClCl ⇌ NNC(O)n1ccnc1Cl + Cl: chlorination of the aromatic ring; -26.5; -26.0
NNC(O)n1ccnc1 + ClCl ⇌ NNC(O)n1cnc(Cl)c1 + Cl: chlorination of the aromatic ring; -28.0; -27.6
NNC(O)n1ccnc1 + ClCl ⇌ NNC(O)(Cl)n1ccnc1 + Cl: chlorination of a saturated carbon; -32.9; -31.8
NNC1(C(=O)c2nnsn2)CNCN(C(=O)OC2CCOCC2)C1 + O ⇌ NNC1(C(O)(O)c2nnsn2)CNCN(C(=O)OC2CCOCC2)C1: hydration of the carbonyl group; -5.9; 6.5
NNC1(C(=O)c2nnsn2)CNCN(C(=O)OC2CCOCC2)C1 + CO ⇌ COC(O)(c1nnsn1)C1(NN)CNCN(C(=O)OC2CCOCC2)C1: addition of methanol to the carbonyl group; -8.5; 4.9
NNC1(C(=O)c2nnsn2)CNCN(C(=O)OC2CCOCC2)C1 + ClCl ⇌ NNC1(C(=O)c2nnsn2)CNC(Cl)N(C(=O)OC2CCOCC2)C1 + Cl: chlorination of a saturated carbon; -32.6; -33.0
NNC1(C(=O)c2nnsn2)CNCN(C(=O)OC2CCOCC2)C1 + CN ⇌ CN=C(c1nnsn1)C1(NN)CNCN(C(=O)OC2CCOCC2)C1 + O: imine formation with methylamine; -0.1; 0.9